Geometry, computed (gas phase, Å, at the energy minimum)

45
C14H21F5N2O3
H 1.75 -2.30 0.84
C 0.43 0.78 -1.57
H -1.00 -3.91 3.07
C 1.04 3.16 -1.39
F 2.38 -0.42 0.87
H 1.51 0.68 -1.60
C 0.54 4.59 -1.50
N -0.75 -1.84 -0.24
N 0.06 2.19 -1.89
H -1.64 -3.68 -0.30
C -0.28 0.92 -3.85
H 0.82 -2.51 2.60
F 1.91 -1.52 -0.96
O 0.94 1.66 -4.08
H 0.43 1.21 0.51
F 0.19 -2.62 5.10
H 1.28 5.27 -1.07
H -1.21 -0.37 -2.45
H 0.40 -0.94 -2.91
O -1.95 -2.90 1.54
H -0.86 0.70 -4.73
O -1.48 0.78 -0.11
C -0.23 -0.72 1.98
H -0.18 -3.61 0.70
C -1.09 -3.07 0.41
C 0.14 -1.55 4.29
H -1.25 -0.34 2.04
H -2.06 -2.57 3.50
H 1.98 3.03 -1.93
H -1.60 -1.36 -0.49
C -1.30 -2.90 2.79
H -0.55 3.15 -3.72
H 0.39 4.88 -2.54
C 0.10 -0.89 0.47
H -0.40 4.71 -0.97
F -0.84 -0.76 4.75
C -0.09 -1.96 2.85
H 0.43 0.06 2.36
C -0.19 -0.05 -2.70
C 1.55 -1.35 0.33
C -0.12 2.25 -3.30
C -0.09 0.51 -0.16
H 1.23 2.92 -0.35
F 1.29 -0.89 4.45
H -1.59 1.58 -0.65

Structure: CCN1[C@@H]([C@@H](O)[C@@]2(C(F)F)C[C@@H](C(F)(F)F)COCN2)C[C@@H]2O[C@@H]21

45
C14H21F5N2O3
C 0.85 1.94 -2.99
O 0.46 -1.16 -1.10
H -3.92 -2.29 -0.05
C -1.51 -3.22 1.90
C 1.85 0.99 0.47
C -1.23 -0.28 0.33
C -1.98 1.00 0.72
O -2.44 -3.26 0.84
O 2.81 2.95 -0.67
H -0.24 3.52 -1.96
H 1.15 -0.89 -1.73
C -3.04 -2.02 0.51
C 0.77 1.18 -0.61
H -1.83 -1.66 -1.06
F 1.13 -3.94 2.59
H 3.54 1.82 -2.34
H -1.32 -0.67 2.45
H -2.00 -2.85 2.81
C -0.23 0.03 -0.79
H -0.86 0.31 -1.65
C 3.07 1.64 -0.14
F 1.92 -1.95 2.34
H -3.35 -1.51 1.43
F -1.22 1.80 1.51
H 1.52 1.86 -3.85
C 0.80 -2.64 2.59
H 4.05 1.48 0.27
H -2.90 0.77 1.26
F 0.42 -2.34 3.85
H 0.11 -2.62 0.62
C -0.62 -0.85 1.62
C 0.48 3.40 -2.77
H -1.20 -4.24 2.07
C 2.80 1.80 -1.55
H 0.23 2.11 -0.41
H 0.02 3.80 -3.68
N 1.53 1.28 -1.88
H 1.56 1.44 1.41
H -0.04 1.36 -3.24
H 2.07 -0.07 0.63
N -2.24 -1.15 -0.29
C -0.29 -2.34 1.59
F -2.32 1.73 -0.37
H 0.27 -0.27 1.87
H 1.35 4.00 -2.54

Structure: CCN1[C@@H]([C@@H](O)[C@]2(C(F)F)C[C@@H](C(F)(F)F)COCN2)C[C@@H]2O[C@@H]21